Calculated electron affinities of radicals (isolated molecules, 298.15 K, ±3 kJ/mol)

radical: anion, electron affinity (kJ/mol)
CC(C)c1nnsc1[S]: CC(C)c1nnsc1[S-], 296
CC(C)c1noc2c1OCC2(C#N)S(=O)(=O)[N]C1(CN)CCN1: CC(C)c1noc2c1OCC2(C#N)S(=O)(=O)[N-]C1(CN)CCN1, 391